C58 fullerenes with a closed shell (±4 kcal/mol), computed:

cage         pairs of pentagons that share an edge  roundness (shortest over longest axis)  energy above the lowest C58 cage with a closed shell (kcal/mol)
C58 no. 802  6                                      0.72                                    47.7
C58 no. 925  7                                      0.79                                    66.8
C58 no. 800  7                                      0.73                                    69.8
C58 no. 721  8                                      0.81                                    83.9
C58 no. 783  8                                      0.65                                    94.0
C58 no. 963  8                                      0.66                                    94.0
C58 no. 792  8                                      0.71                                    95.9
C58 no. 96   9                                      0.66                                    116.2
C58 no. 874  9                                      0.68                                    126.3
C58 no. 355  10                                     0.65                                    142.7
C58 no. 229  11                                     0.64                                    150.2
C58 no. 832  9                                      0.62                                    152.6

C60 fullerenes with a closed shell (from a machine-learned potential, ±0.17 eV):

| cage | pairs of pentagons that share an edge | roundness (shortest over longest axis) | energy above the lowest C60 cage with a closed shell (eV) |
| --- | --- | --- | --- |
| C60 no. 1791 | 5 | 0.85 | 4.86 |
| C60 no. 893 | 6 | 0.75 | 5.39 |
| C60 no. 805 | 6 | 0.76 | 5.47 |
| C60 no. 1332 | 7 | 0.76 | 6.78 |
| C60 no. 1016 | 8 | 0.85 | 6.95 |
| C60 no. 373 | 8 | 0.66 | 7.78 |
| C60 no. 1344 | 8 | 0.79 | 7.80 |
| C60 no. 757 | 8 | 0.74 | 7.82 |
| C60 no. 1055 | 8 | 0.72 | 8.47 |
| C60 no. 1003 | 8 | 0.66 | 8.60 |
| C60 no. 1266 | 9 | 0.70 | 8.80 |
| C60 no. 678 | 10 | 0.67 | 10.37 |

Isomers of C60 with a closed shell (machine-learned potential, ±0.17 eV):

| cage | pairs of pentagons that share an edge | roundness (shortest over longest axis) | energy above the lowest C60 cage with a closed shell (eV) |
| --- | --- | --- | --- |
| C60 no. 1570 | 6 | 0.71 | 6.40 |
| C60 no. 771 | 8 | 0.75 | 7.66 |
| C60 no. 1569 | 7 | 0.69 | 7.26 |
| C60 no. 965 | 8 | 0.74 | 7.33 |
| C60 no. 138 | 9 | 0.59 | 10.45 |
| C60 no. 587 | 7 | 0.78 | 6.26 |
| C60 no. 952 | 9 | 0.72 | 8.48 |
| C60 no. 856 | 6 | 0.74 | 6.05 |
| C60 no. 157 | 11 | 0.60 | 11.12 |
| C60 no. 530 | 9 | 0.65 | 9.31 |
| C60 no. 885 | 7 | 0.76 | 6.66 |
| C60 no. 1103 | 9 | 0.82 | 8.03 |
| C60 no. 301 | 10 | 0.60 | 9.95 |
| C60 no. 1131 | 8 | 0.66 | 7.27 |
| C60 no. 300 | 10 | 0.61 | 9.52 |
| C60 no. 464 | 9 | 0.62 | 8.98 |
| C60 no. 882 | 7 | 0.71 | 6.95 |
| C60 no. 1022 | 8 | 0.66 | 8.59 |
| C60 no. 1442 | 6 | 0.73 | 6.43 |
| C60 no. 1695 | 6 | 0.76 | 6.24 |